Distorted molecules, computed positions (Å) and forces (meV/Å, ±9). Atoms in the order of the SMILES, hydrogens last

CC(=O)C[C@](N)(C#N)CC(=O)O

Energy above the relaxed shape: 3353 meV

atom	x (Å)	y (Å)	z (Å)	Fx (meV/Å)	Fy (meV/Å)	Fz (meV/Å)
C1	1.205	2.426	-2.390	-1866	-6552	-1172
C2	0.172	1.617	-1.505	653	1068	-1123
O3	-0.946	2.053	-1.565	-1127	-697	727
C4	0.644	0.405	-0.672	-5660	-2935	-5377
C5	-0.365	-0.228	0.276	2287	-1153	57
N6	-1.524	-0.614	-0.375	-1554	-4429	1586
C7	-0.583	0.773	1.198	-909	3528	3337
N8	-0.738	1.706	1.871	78	-376	-39
C9	0.309	-1.457	1.033	-1296	3655	-3938
C10	-0.402	-2.038	2.060	-10783	-906	787
O11	-1.766	-1.932	2.192	6852	86	-185
O12	0.209	-2.963	2.669	895	-1946	3263
H13	1.833	2.754	-1.711	3312	2537	2766
H14	0.602	3.049	-2.955	-498	1441	-983
H15	1.748	1.610	-2.985	-596	1431	392
H16	1.487	0.637	-0.301	6086	1433	3084
H17	0.797	-0.429	-1.446	167	1169	687
H18	-1.981	0.065	-0.868	-1093	2325	-1298
H19	-2.170	-1.036	0.360	980	706	-1431
H20	0.539	-2.088	0.247	-147	-2117	-1468
H21	1.237	-1.224	1.322	3554	1463	1536
H22	-0.383	-3.282	3.408	664	273	-1205

C=C/C=C\OCC(=C)C#CC

Energy above the relaxed shape: 4895 meV

atom	x (Å)	y (Å)	z (Å)	Fx (meV/Å)	Fy (meV/Å)	Fz (meV/Å)
C1	1.199	-4.911	-0.171	2875	-1902	-277
C2	0.633	-3.751	-0.242	-2622	4404	-172
C3	1.080	-2.567	-1.062	4847	-4446	349
C4	0.596	-1.380	-1.067	-3459	1662	1596
O5	-0.655	-1.108	-0.401	2302	1159	-2209
C6	-0.926	0.328	-0.515	-1840	-2058	-1240
C7	-0.301	1.029	0.633	-11505	8491	-10607
C8	0.656	0.637	1.167	12271	-7808	14342
C9	-0.656	2.512	0.484	3569	-14328	2664
C10	-0.927	3.573	0.301	-3965	13481	-727
C11	-1.338	5.018	0.339	3946	-1401	-1644
H12	0.758	-5.664	0.465	337	-218	-41
H13	2.239	-5.055	-0.638	-1902	-165	522
H14	-0.274	-3.481	0.388	957	-755	-972
H15	2.213	-2.664	-1.469	-2873	179	582
H16	1.099	-0.561	-1.502	183	916	-461
H17	-0.787	0.764	-1.608	336	-814	2367
H18	-1.998	0.296	-0.374	-413	548	-29
H19	0.824	-0.596	1.500	-177	3554	-2002
H20	0.909	1.209	2.192	384	-804	-2685
H21	-1.811	5.220	-0.571	-293	688	-1657
H22	-0.411	5.641	0.480	-963	-503	-446
H23	-2.008	5.336	1.025	-1998	119	2746

Cc1ccc(C(=O)/C=C/[C@H](O)Br)cc1

Energy above the relaxed shape: 11844 meV

atom	x (Å)	y (Å)	z (Å)	Fx (meV/Å)	Fy (meV/Å)	Fz (meV/Å)
C1	-2.642	2.242	2.960	-3166	-7711	7095
C2	-2.177	1.352	1.960	8983	2095	1990
C3	-0.586	1.201	2.018	-5017	-2309	-8415
C4	0.055	0.805	0.755	-14661	2295	3051
C5	-0.806	0.158	-0.177	2348	-293	-2823
C6	-0.203	-0.486	-1.404	3431	-3298	-132
O7	-0.652	-0.810	-2.500	-581	1514	1992
C8	1.322	-1.169	-1.125	-7274	-1455	-14762
C9	1.918	-1.607	-2.482	-585	1652	6712
C10	3.330	-2.075	-2.192	-7164	-3304	-19748
O11	3.836	-2.016	-1.204	9621	-750	21798
Br12	4.505	-0.889	-3.252	1291	2042	-2794
C13	-2.126	0.163	-0.150	-5058	2854	-884
C14	-2.761	1.021	0.868	793	-4172	-3943
H15	-3.770	1.474	3.199	2339	3069	-188
H16	-2.089	1.826	4.148	-1427	1926	-3600
H17	-2.849	3.226	2.914	-430	3046	-457
H18	0.025	1.617	2.646	2733	2182	4344
H19	0.882	0.526	0.860	12793	-3212	668
H20	1.856	-0.938	-0.424	5948	1822	7844
H21	1.527	-1.523	-3.527	169	-314	1529
H22	3.553	-2.995	-2.811	-717	374	353
H23	4.761	-2.472	-0.948	-3393	1489	-1594
H24	-2.858	-0.028	-1.093	2324	-224	2305
H25	-3.752	1.155	0.760	-3301	684	-335

N#CC[C@H](O)[C@@H](O)CN

Energy above the relaxed shape: 502 meV

atom	x (Å)	y (Å)	z (Å)	Fx (meV/Å)	Fy (meV/Å)	Fz (meV/Å)
N1	3.111	0.935	-1.977	5845	1538	301
C2	2.049	0.620	-2.061	-6155	-1235	55
C3	0.618	0.282	-2.027	-319	1009	-1353
C4	0.223	-0.456	-0.768	-1277	-208	-113
O5	-1.086	-1.010	-0.944	47	230	-47
C6	0.243	0.457	0.431	67	486	642
O7	-0.807	1.453	0.296	2396	-219	-1267
C8	0.059	-0.297	1.784	-685	1894	-995
N9	-1.343	-0.544	1.967	-2217	-1745	-838
H10	0.444	-0.344	-2.912	-218	60	336
H11	-0.018	1.229	-2.158	1012	-1283	303
H12	0.865	-1.312	-0.612	313	-135	64
H13	-1.712	-0.268	-0.906	361	-198	2
H14	1.233	0.943	0.425	-432	129	183
H15	-1.431	1.158	0.923	-1547	-545	1369
H16	0.636	-1.163	1.781	1289	-1460	63
H17	0.386	0.390	2.566	19	-212	50
H18	-1.756	-1.348	1.379	1337	1791	1067
H19	-1.592	-0.761	2.919	162	107	177